## Calculated geometry (gas phase, Å, at the energy minimum)

### NC(=O)[C@@H]1CCN(C2CC2)C1, C8H14N2O

25
NC(=O)[C@@H]1CCN(C2CC2)C1 C8H14N2O
H 1.09 -0.26 -2.42
H -1.09 -1.80 0.36
N -0.43 0.20 0.06
C -0.16 -1.20 0.38
H 1.73 0.50 0.18
C 2.22 -1.38 -0.46
C 0.26 -0.80 -1.97
C -1.02 1.38 2.18
H -1.78 -0.22 -1.51
H 0.03 1.31 2.42
C -1.41 2.28 1.04
H -0.18 -1.42 -2.74
H -0.62 2.80 0.53
H 0.29 -1.29 1.36
H -0.72 1.17 -1.79
H 3.43 0.09 0.25
C -1.44 0.79 0.87
H 0.68 -2.71 -0.96
N 2.49 -0.13 -0.01
H -2.42 0.32 0.83
C 0.76 -1.65 -0.76
C -0.77 0.17 -1.37
H -2.35 2.80 1.10
H -1.69 1.29 3.02
O 3.09 -2.23 -0.62

Rotational constants (GHz): 2.189, 0.705, 0.625

### NC(=O)[C@@H]1CCN(CO)C1, C6H12N2O2

22
NC(=O)[C@@H]1CCN(CO)C1 C6H12N2O2
H -0.41 0.08 1.86
C -0.68 0.09 0.80
C 1.46 -0.28 0.02
C -0.29 1.43 0.19
H -0.89 -0.11 -1.75
H -0.41 2.25 0.89
H 1.97 -0.45 0.98
C -1.12 1.80 -1.03
N -1.28 0.80 -1.93
H -0.97 -2.57 0.40
H 2.06 -0.73 -0.77
H 1.86 1.83 0.42
N 0.12 -0.87 0.03
O 0.55 -2.45 1.80
H 1.38 1.50 -1.24
H -1.82 0.98 -2.76
O -1.59 2.91 -1.18
H 0.69 -2.83 -0.16
H -0.14 -2.22 2.43
H -1.74 -0.14 0.70
C 0.06 -2.23 0.49
C 1.21 1.22 -0.20

Rotational constants (GHz): 2.932, 0.790, 0.743

### NC(=O)[C@@H]1CCN(N)C1, C5H11N3O

20
NC(=O)[C@@H]1CCN(N)C1 C5H11N3O
H 1.66 -0.39 -0.86
H -1.19 1.71 1.01
H 1.77 1.76 1.83
H 0.63 -1.48 1.20
H -0.04 2.36 -0.17
N 0.57 0.58 0.79
C -0.10 -0.70 0.96
H -0.73 0.76 -1.82
N 1.34 -1.10 -1.51
H -2.21 0.72 -0.87
H 0.36 1.45 2.59
O -0.32 -2.51 -2.11
H -1.69 -1.51 -0.30
H -0.84 -0.65 1.77
C -0.80 -0.90 -0.39
H 1.99 -1.55 -2.13
C -1.13 0.56 -0.83
N 1.10 1.03 2.03
C 0.08 -1.59 -1.41
C -0.47 1.44 0.23

Rotational constants (GHz): 3.236, 1.135, 1.025

### NC(=O)[C@@H]1CCN([N+](=O)[O-])C1, C5H9N3O3

20
NC(=O)[C@@H]1CCN([N+](=O)[O-])C1 C5H9N3O3
H -2.74 -2.08 2.12
H -1.94 -2.58 0.66
N 0.72 1.19 -0.87
H 2.63 0.88 -0.03
C -1.41 -0.72 1.40
H -0.44 -1.35 -0.43
N -2.06 -1.91 1.40
H -1.28 0.71 -1.33
N 0.90 1.66 -2.13
H 1.48 -1.31 1.11
C -0.40 -0.52 0.28
H 2.07 -0.41 -1.10
C -0.63 0.80 -0.46
O 2.04 1.60 -2.58
C 1.76 0.30 -0.33
H -1.04 1.55 0.22
O -0.07 2.13 -2.70
O -1.58 0.12 2.26
H 1.00 0.30 1.69
C 1.02 -0.36 0.82

Rotational constants (GHz): 2.713, 0.604, 0.551

### NC(=O)[C@@H]1CCNC1, C5H10N2O

18
NC(=O)[C@@H]1CCNC1 C5H10N2O
C -1.39 -1.11 0.41
H 0.23 -1.07 1.74
N -1.78 -0.78 -0.85
C -0.05 0.97 0.96
H 0.88 -1.71 -0.84
C 1.04 -0.80 -0.27
H 1.86 1.70 0.24
H -1.06 1.35 0.85
C 0.86 1.49 -0.16
H 2.03 -0.85 0.20
O -2.08 -1.76 1.17
H 0.31 1.28 1.94
H 1.64 0.48 -1.78
H 0.48 2.40 -0.63
H -1.15 -0.27 -1.45
C -0.03 -0.57 0.81
N 0.88 0.38 -1.12
H -2.66 -1.12 -1.18

Rotational constants (GHz): 3.910, 1.570, 1.462

### NC(=O)N1CC[C@@H](Cl)C1, C5H9ClN2O

18
NC(=O)N1CC[C@@H](Cl)C1 C5H9ClN2O
O 1.68 1.56 1.59
C -0.03 -0.19 -1.08
Cl -0.85 -2.68 0.74
H 2.38 0.59 -1.29
H -1.10 0.88 1.58
H 0.54 -1.06 -1.40
N 2.30 1.31 -0.60
C -0.55 -0.02 1.29
H -1.86 -1.33 -1.51
H 0.07 0.60 -1.83
N 0.40 0.27 0.23
H -2.48 -1.03 1.07
C 1.48 1.06 0.49
H -0.06 -0.43 2.17
C -1.49 -0.56 -0.84
H -2.12 0.33 -0.92
C -1.50 -1.01 0.62
H 3.18 1.71 -0.31

Rotational constants (GHz): 2.717, 0.854, 0.786